**Calculated bond lengths and angles (gas phase, atoms numbered as in the SMILES, hydrogens last)**

C#CCCC(=O)/C=C(\O)[C@H]1CO1

| bond | length (Å) |
| --- | --- |
| C1#C2 | 1.205 |
| C2-C3 | 1.461 |
| C3-C4 | 1.524 |
| C4-C5 | 1.508 |
| C5=O6 | 1.238 |
| C5-C7 | 1.445 |
| C7=C8 | 1.357 |
| C8-O9 | 1.326 |
| C8-C10 | 1.481 |
| C10-C11 | 1.467 |
| C11-O12 | 1.427 |
| O12-C10 | 1.419 |

| angle | value (degrees) |
| --- | --- |
| C1-C2-C3 | 178.5 |
| C2-C3-C4 | 111.4 |
| C3-C4-C5 | 112.8 |
| C4-C5-O6 | 120.4 |
| C4-C5-C7 | 117.7 |
| O6-C5-C7 | 121.9 |
| C5-C7-C8 | 120.0 |
| C7-C8-O9 | 123.9 |
| C7-C8-C10 | 123.4 |
| O9-C8-C10 | 112.7 |
| C8-C10-C11 | 120.1 |
| C8-C10-O12 | 116.3 |
| C11-C10-O12 | 59.2 |
| C10-C11-O12 | 58.7 |

C#CCCC(=O)/C=C(/O)C=O

| bond | length (Å) |
| --- | --- |
| C1#C2 | 1.205 |
| C2-C3 | 1.461 |
| C3-C4 | 1.523 |
| C4-C5 | 1.512 |
| C5=O6 | 1.218 |
| C5-C7 | 1.475 |
| C7=C8 | 1.349 |
| C8-O9 | 1.338 |
| C8-C10 | 1.493 |
| C10=O11 | 1.215 |

| angle | value (degrees) |
| --- | --- |
| C1-C2-C3 | 178.8 |
| C2-C3-C4 | 111.6 |
| C3-C4-C5 | 112.4 |
| C4-C5-O6 | 121.2 |
| C4-C5-C7 | 114.4 |
| O6-C5-C7 | 124.4 |
| C5-C7-C8 | 125.8 |
| C7-C8-O9 | 120.7 |
| C7-C8-C10 | 126.3 |
| O9-C8-C10 | 113.0 |
| C8-C10-O11 | 117.8 |